## Reaction enthalpies from bond strengths (calculated, gas phase, 298.15 K, bond dissociation enthalpies in kcal/mol, machine-learned potential, ±0.5 kcal/mol)

O=C(O)CCCCCCO + [H][H] -> CO + CCCCCC(=O)O: ΔH -7.0 kcal/mol
  broken: C-C in O=C(O)CCCCCCO 86.2, H-H in [H][H] 104.1
  formed: C-H in CO 96.0, C-H in CCCCCC(=O)O 101.3

O=C(O)CCCCCl + ClCl -> Cl + O=C(O)CC(Cl)CCCl: ΔH -29.8 kcal/mol
  broken: H-C in O=C(O)CCCCCl 100.6, Cl-Cl in ClCl 57.8
  formed: H-Cl in Cl 103.0, C-Cl in O=C(O)CC(Cl)CCCl 85.2

O=C(O)CCCF + [H][H] -> CCCC(=O)O + F: ΔH -20.0 kcal/mol
  broken: C-F in O=C(O)CCCF 113.8, H-H in [H][H] 104.1
  formed: C-H in CCCC(=O)O 101.6, F-H in F 136.3

O=CCCCBr + O -> O=CCC(O)CBr + [H][H]: ΔH 17.5 kcal/mol
  broken: C-H in O=CCCCBr 97.3, O-H in O 118.6
  formed: C-O in O=CCC(O)CBr 94.3, H-H in [H][H] 104.1